# Electron affinities of radicals (computed, gas phase, 298.15 K, machine-learned potential, ±2 kJ/mol)

radical: anion, electron affinity (kJ/mol)
CCc1ccc(C[NH])cn1: CCc1ccc(C[NH-])cn1, 109.4
CS[C](C=O)NC(=O)c1ccccc1: CS[C-](C=O)NC(=O)c1ccccc1, 233.1
CSC(C=O)[N]C(=O)c1ccccc1: CSC(C=O)[N-]C(=O)c1ccccc1, 333.0
N#Cc1ccc(C2[N]C(=O)C2CN)cc1: N#Cc1ccc(C2[N-]C(=O)C2CN)cc1, 330.4
N#Cc1ccc(C2NC(=O)[C]2CN)cc1: N#Cc1ccc(C2NC(=O)[C-]2CN)cc1, 225.4
N#Cc1ccc(C2NC(=O)C2C[NH])cc1: N#Cc1ccc(C2NC(=O)C2C[NH-])cc1, 166.4
[CH2]C(=O)OC(C)OO: [CH2-]C(=O)OC(C)OO, 234.0
CC(=O)OC(C)O[O]: CC(=O)OC(C)O[O-], 175.6
[O]C(=O)C1CCC([N+](=O)[O-])C1: O=C([O-])C1CCC([N+](=O)[O-])C1, 374.1
O=C(O)[C]1CCC([N+](=O)[O-])C1: O=C(O)[C-]1CCC([N+](=O)[O-])C1, 192.0
CN([CH]C=O)N=O: CN([CH-]C=O)N=O, 218.8